**Bond dissociation enthalpies, computed (gas phase, 298.15 K, some bonds left out, from a machine-learned potential, ±2 kJ/mol)**

CCOc1cc(C(CNc2ccccc2)N(C)C)c(NC)cn1:

bond: radicals formed | bond dissociation enthalpy (kJ/mol)
C-H: CCOc1[c]c(C(CNc2ccccc2)N(C)C)c(NC)cn1 + hydrogen atom ([H]) | 475.6
C-H: CCOc1cc(C(CNc2[c]cccc2)N(C)C)c(NC)cn1 + hydrogen atom ([H]) | 473.0
C-H: CCOc1cc(C(CNc2cc[c]cc2)N(C)C)c(NC)cn1 + hydrogen atom ([H]) | 471.3
C-H: CCOc1cc(C(CNc2c[c]ccc2)N(C)C)c(NC)cn1 + hydrogen atom ([H]) | 463.7
C-H: CCOc1cc(C(CNc2ccccc2)N(C)C)c(NC)[c]n1 + hydrogen atom ([H]) | 446.9
C-H: [CH2]COc1cc(C(CNc2ccccc2)N(C)C)c(NC)cn1 + hydrogen atom ([H]) | 428.7
C-N: CCOc1cc(C(C[NH])N(C)C)c(NC)cn1 + phenyl radical ([c]1ccccc1) | 428.5
C-O: CC[O] + CNc1cn[c]cc1C(CNc1ccccc1)N(C)C | 427.1
C-N: CCOc1cc(C(CNc2ccccc2)N(C)C)[c]cn1 + C[NH] | 424.7
C-C: CCOc1c[c]c(NC)cn1 + CN(C)[CH]CNc1ccccc1 | 407.2
C-H: C[CH]Oc1cc(C(CNc2ccccc2)N(C)C)c(NC)cn1 + hydrogen atom ([H]) | 397.4
C-H: [CH2]N(C)C(CNc1ccccc1)c1cc(OCC)ncc1NC + hydrogen atom ([H]) | 385.8
C-H: CCOc1cc(C([CH]Nc2ccccc2)N(C)C)c(NC)cn1 + hydrogen atom ([H]) | 380.3
C-H: [CH2]Nc1cnc(OCC)cc1C(CNc1ccccc1)N(C)C + hydrogen atom ([H]) | 377.2
C-C: methyl radical ([CH3]) + [CH2]Oc1cc(C(CNc2ccccc2)N(C)C)c(NC)cn1 | 376.1
N-H: CCOc1cc(C(C[N]c2ccccc2)N(C)C)c(NC)cn1 + hydrogen atom ([H]) | 371.3
C-H: CCOc1cc([C](CNc2ccccc2)N(C)C)c(NC)cn1 + hydrogen atom ([H]) | 365.6
N-H: CCOc1cc(C(CNc2ccccc2)N(C)C)c([N]C)cn1 + hydrogen atom ([H]) | 363.6
C-N: CCOc1cc(C(CNc2ccccc2)[N]C)c(NC)cn1 + methyl radical ([CH3]) | 324.3
C-N: [CH2]C(c1cc(OCC)ncc1NC)N(C)C + [NH]c1ccccc1 | 306.4
C-N: CCOc1cc(C(CNc2ccccc2)N(C)C)c([NH])cn1 + methyl radical ([CH3]) | 299.1
C-N: CCOc1cc([CH]CNc2ccccc2)c(NC)cn1 + C[N]C | 296.9
C-C: CCOc1cc([CH]N(C)C)c(NC)cn1 + [CH2]Nc1ccccc1 | 280.7
C-O: ethyl radical ([CH2]C) + CNc1cnc([O])cc1C(CNc1ccccc1)N(C)C | 268.9

COC(=O)c1cscc1OC:

C-H: COC(=O)c1[c]scc1OC + hydrogen atom ([H]) | 496.7
C-H: COC(=O)c1cs[c]c1OC + hydrogen atom ([H]) | 495.3
C-C: CO[C]=O + COc1[c]csc1 | 456.9
C-O: COC(=O)c1[c]csc1 + methoxy radical (C[O]) | 423.7
C-H: [CH2]OC(=O)c1cscc1OC + hydrogen atom ([H]) | 414.5
C-O: methoxy radical (C[O]) + COc1cscc1[C]=O | 413.4
C-H: [CH2]Oc1cscc1C(=O)OC + hydrogen atom ([H]) | 411.3
C-O: methyl radical ([CH3]) + COc1cscc1C([O])=O | 362.7
C-O: COC(=O)c1cscc1[O] + methyl radical ([CH3]) | 261.9

Cc1ccc(F)cc1S:

C-F: Cc1cc[c]cc1S + fluorine atom ([F]) | 528.4
C-H: Cc1c[c]c(F)cc1S + hydrogen atom ([H]) | 483.5
C-H: Cc1ccc(F)[c]c1S + hydrogen atom ([H]) | 478.5
C-H: Cc1[c]cc(F)cc1S + hydrogen atom ([H]) | 471.1
C-C: methyl radical ([CH3]) + Fc1cc[c]c(S)c1 | 436.7
C-H: [CH2]c1ccc(F)cc1S + hydrogen atom ([H]) | 376.3
C-S: Cc1[c]cc(F)cc1 + sulfanyl radical ([SH]) | 367.1
S-H: Cc1ccc(F)cc1[S] + hydrogen atom ([H]) | 337.3

CC=Cc1cccc(O)c1:

C-C: [CH]=CC + Oc1c[c]ccc1 | 487.6
C-H: CC=Cc1[c]ccc(O)c1 + hydrogen atom ([H]) | 476.6
C-H: CC=Cc1cc[c]c(O)c1 + hydrogen atom ([H]) | 475.1
C-H: CC=Cc1[c]c(O)ccc1 + hydrogen atom ([H]) | 471.5
C-H: CC=Cc1c[c]cc(O)c1 + hydrogen atom ([H]) | 471.4
C-O: CC=Cc1c[c]ccc1 + hydroxyl radical ([OH]) | 465.7
C-H: C[C]=Cc1cccc(O)c1 + hydrogen atom ([H]) | 450.2
C-H: CC=[C]c1cccc(O)c1 + hydrogen atom ([H]) | 436.2
C-C: methyl radical ([CH3]) + [CH]=Cc1cccc(O)c1 | 424.2
O-H: CC=Cc1cccc([O])c1 + hydrogen atom ([H]) | 365.4
C-H: [CH2]C=Cc1cccc(O)c1 + hydrogen atom ([H]) | 346.4

O=C1OC(c2ccccc2)CC1S:

C-H: O=C1OC(c2cc[c]cc2)CC1S + hydrogen atom ([H]) | 473.1
C-H: O=C1OC(c2c[c]ccc2)CC1S + hydrogen atom ([H]) | 472.5
C-H: O=C1OC(c2[c]cccc2)CC1S + hydrogen atom ([H]) | 472.0
C-C: O=C1O[CH]CC1S + phenyl radical ([c]1ccccc1) | 427.9
C-H: O=C1OC(c2ccccc2)[CH]C1S + hydrogen atom ([H]) | 415.3
S-H: O=C1OC(c2ccccc2)CC1[S] + hydrogen atom ([H]) | 370.7
C-H: O=C1O[C](c2ccccc2)CC1S + hydrogen atom ([H]) | 357.4
C-H: O=C1OC(c2ccccc2)C[C]1S + hydrogen atom ([H]) | 352.4
C-S: O=C1[CH]CC(c2ccccc2)O1 + sulfanyl radical ([SH]) | 288.1

CC(=O)OCC(=O)Nc1cccc(F)c1:

C-F: CC(=O)OCC(=O)Nc1c[c]ccc1 + fluorine atom ([F]) | 529.4
C-H: CC(=O)OCC(=O)Nc1cc[c]c(F)c1 + hydrogen atom ([H]) | 484.8
C-H: CC(=O)OCC(=O)Nc1[c]c(F)ccc1 + hydrogen atom ([H]) | 484.2
C-H: CC(=O)OCC(=O)Nc1[c]ccc(F)c1 + hydrogen atom ([H]) | 478.0
C-H: CC(=O)OCC(=O)Nc1c[c]cc(F)c1 + hydrogen atom ([H]) | 473.4
C-N: CC(=O)OCC([NH])=O + Fc1c[c]ccc1 | 467.6
C-H: [CH2]C(=O)OCC(=O)Nc1cccc(F)c1 + hydrogen atom ([H]) | 412.5
C-O: acetyl radical (C[C]=O) + [O]CC(=O)Nc1cccc(F)c1 | 409.7
N-H: CC(=O)OCC(=O)[N]c1cccc(F)c1 + hydrogen atom ([H]) | 407.8
C-C: methyl radical ([CH3]) + O=[C]OCC(=O)Nc1cccc(F)c1 | 399.3
C-H: CC(=O)O[CH]C(=O)Nc1cccc(F)c1 + hydrogen atom ([H]) | 386.9
C-C: [CH2]OC(C)=O + O=[C]Nc1cccc(F)c1 | 361.9
C-N: CC(=O)OC[C]=O + [NH]c1cccc(F)c1 | 358.0
C-O: CC([O])=O + [CH2]C(=O)Nc1cccc(F)c1 | 351.9

CC(=O)Oc1ccc(C(C)C)nc1:

C-H: CC(=O)Oc1[c]cc(C(C)C)nc1 + hydrogen atom ([H]) | 472.9
C-H: CC(=O)Oc1c[c]c(C(C)C)nc1 + hydrogen atom ([H]) | 471.4
C-H: CC(=O)Oc1[c]nc(C(C)C)cc1 + hydrogen atom ([H]) | 449.7
C-H: [CH2]C(C)c1ccc(OC(C)=O)cn1 + hydrogen atom ([H]) | 428.7
C-O: CC([O])=O + CC(C)c1cc[c]cn1 | 417.7
C-H: [CH2]C(=O)Oc1ccc(C(C)C)nc1 + hydrogen atom ([H]) | 413.4
C-C: CC(=O)Oc1cc[c]nc1 + isopropyl radical (C[CH]C) | 412.9
C-C: methyl radical ([CH3]) + CC(C)c1ccc(O[C]=O)cn1 | 392.7
C-H: C[C](C)c1ccc(OC(C)=O)cn1 + hydrogen atom ([H]) | 361.9
C-C: C[CH]c1ccc(OC(C)=O)cn1 + methyl radical ([CH3]) | 322.7
C-O: acetyl radical (C[C]=O) + CC(C)c1ccc([O])cn1 | 316.3

C#CCBCC#N:

C-H: [C]#CCBCC#N + hydrogen atom ([H]) | 551.1
C-C: [C]#C + [CH2]BCC#N | 488.3
C-C: C#CCB[CH2] + [C]#N | 475.5
B-H: C#CC[B]CC#N + hydrogen atom ([H]) | 442.2
C-B: C#C[CH2] + [BH]CC#N | 398.4
C-H: C#CCB[CH]C#N + hydrogen atom ([H]) | 368.3
C-H: C#C[CH]BCC#N + hydrogen atom ([H]) | 341.1